Bonds broken and formed, computed (gas phase, 298.15 K, bond dissociation enthalpies in kcal/mol, from a machine-learned potential, ±0.6 kcal/mol)

O=Cc1cccc2ccc([N+](=O)[O-])cc12 + hydrogen chloride, Cl -> O=Cc1cccc2ccc([N+](=O)[O-])c(Cl)c12 + hydrogen, [H][H]: ΔH 28.8 kcal/mol
  broken: C-H in O=Cc1cccc2ccc([N+](=O)[O-])cc12 114.9, Cl-H in hydrogen chloride, Cl 103.0
  formed: C-Cl in O=Cc1cccc2ccc([N+](=O)[O-])c(Cl)c12 85.0, H-H in hydrogen, [H][H] 104.1